Computed electron affinities of radicals (gas phase, 298.15 K, machine-learned potential, ±0.02 eV)

{"radical": "O=C(O)[CH]OC(=O)CO", "anion": "O=C(O)[CH-]OC(=O)CO", "electron_affinity_ev": 2.273}
{"radical": "O=C(O)COC(=O)[CH]O", "anion": "O=C(O)COC(=O)[CH-]O", "electron_affinity_ev": 2.288}
{"radical": "COCC(C)([O])OC", "anion": "COCC(C)([O-])OC", "electron_affinity_ev": 2.457}
{"radical": "[O]C(=O)COC(=O)CO", "anion": "O=C([O-])COC(=O)CO", "electron_affinity_ev": 4.065}